**Conformers, computed (gas phase, atoms numbered as in the SMILES, hydrogens last, machine-learned potential, ±0.004 eV)**

**C/C(=C\[S@](C)=O)N(C)C**

conformer	shape	energy above the lowest (eV)
1	C2-C3-S4-C5 -134°; C1-C2-N7-C8 34°	0.000
2	C2-C3-S4-C5 -138°; C1-C2-N7-C8 -176°	0.004

**C/C(=C\[S@](C)=O)[S@](C)=O**

conformer	shape	energy above the lowest (eV)
1	C2-C3-S4-C5 126°; C1-C2-S7-C8 -67°	0.000
2	C2-C3-S4-C5 -136°; C1-C2-S7-C8 -70°	0.072

**C/C(=C\[S@](C)=O)[S@@](C)=O**

conformer	shape	energy above the lowest (eV)
1	C2-C3-S4-C5 127°; C1-C2-S7-C8 68°	0.000
2	C2-C3-S4-C5 118°; C1-C2-S7-C8 76°	0.021
3	C2-C3-S4-C5 -121°; C1-C2-S7-C8 66°	0.065
4	C2-C3-S4-C5 -124°; C1-C2-S7-C8 -80°	0.102
5	C2-C3-S4-C5 128°; C1-C2-S7-C8 -69°	0.114